Effects of one substituent (computed, isolated molecules, 298.15 K, ±0.5 kcal/mol):

Bond dissociation enthalpy

substituent: molecule, product, bond dissociation enthalpy (kcal/mol)
methylsulfinyl: CS(=O)COC(=N)C[N+](=O)[O-], CS(=O)[CH]OC(=N)C[N+](=O)[O-] + [H], 99.0
H: COC(=N)C[N+](=O)[O-], [CH2]OC(=N)C[N+](=O)[O-] + [H], 99.9
fluoromethyl: N=C(C[N+](=O)[O-])OCCF, N=C(C[N+](=O)[O-])O[CH]CF + [H], 98.2
dimethylamino: CN(C)COC(=N)C[N+](=O)[O-], CN(C)[CH]OC(=N)C[N+](=O)[O-] + [H], 96.6
2-thienyl: N=C(C[N+](=O)[O-])OCc1cccs1, N=C(C[N+](=O)[O-])O[CH]c1cccs1 + [H], 86.0
formyl: N=C(C[N+](=O)[O-])OCC=O, N=C(C[N+](=O)[O-])O[CH]C=O + [H], 89.5
4-aminophenyl: N=C(C[N+](=O)[O-])OCc1ccc(N)cc1, N=C(C[N+](=O)[O-])O[CH]c1ccc(N)cc1 + [H], 86.9

Deprotonation enthalpy

substituent: molecule, product, deprotonation enthalpy (kcal/mol)
aminomethyl: N#CCOC(=O)C(N)CN, N#C[CH-]OC(=O)C(N)CN, 360.9
trifluoromethyl: N#CCOC(=O)C(N)C(F)(F)F, N#C[CH-]OC(=O)C(N)C(F)(F)F, 356.7
methyl: CC(N)C(=O)OCC#N, CC(N)C(=O)O[CH-]C#N, 362.3
nitro: N#CCOC(=O)C(N)[N+](=O)[O-], N#C[CH-]OC(=O)C(N)[N+](=O)[O-], 354.1
carbamoyl: N#CCOC(=O)C(N)C(N)=O, N#C[CH-]OC(=O)C(N)C(N)=O, 362.3
fluoro: N#CCOC(=O)C(N)F, N#C[CH-]OC(=O)C(N)F, 358.6
vinyl: C=CC(N)C(=O)OCC#N, C=CC(N)C(=O)O[CH-]C#N, 360.9
acetamido: CC(=O)NC(N)C(=O)OCC#N, CC(=O)NC(N)C(=O)O[CH-]C#N, 355.9
acetyl: CC(=O)C(N)C(=O)OCC#N, CC(=O)C(N)C(=O)O[CH-]C#N, 357.9
isopropyl: CC(C)C(N)C(=O)OCC#N, CC(C)C(N)C(=O)O[CH-]C#N, 362.1
tert-butyl: CC(C)(C)C(N)C(=O)OCC#N, CC(C)(C)C(N)C(=O)O[CH-]C#N, 361.2
hydroxymethyl: N#CCOC(=O)C(N)CO, N#C[CH-]OC(=O)C(N)CO, 358.0